## Calculated tautomeric equilibria (isolated molecules, 298.15 K, from a machine-learned potential, ±2 kJ/mol)

tautomer A: tautomer B, ΔH (A to B) (kJ/mol), ΔG (A to B) (kJ/mol)
C=C(O)C1=C(C(=O)O)CC=CC1=O: CC(=O)c1c(O)cccc1C(=O)O, -135, -132
CC(=O)C1=C(C(=O)O)CC=CC1=O: CC(=O)c1c(O)cccc1C(=O)O, -93, -86
CC(=O)C1=C(C(=O)O)C=CCC1=O: CC(=O)c1c(O)cccc1C(=O)O, -103, -94
CC(=O)C1C(=O)C=CC=C1C(=O)O: CC(=O)c1c(O)cccc1C(=O)O, -80, -74
CSC=C(O)N(C)CCO: CSCC(=O)N(C)CCO, -80, -80
CC(O)=Nc1cc(C#N)n[nH]1: CC(=O)Nc1cc(C#N)[nH]n1, -41, -45
C=C(O)Nc1cc(C#N)n[nH]1: CC(=O)Nc1cc(C#N)[nH]n1, -109, -112
C=C(O)N=C1CC(C#N)=NN1: CC(=O)Nc1cc(C#N)[nH]n1, -157, -160
C=C(O)NC1=NN=C(C#N)C1: CC(=O)Nc1cc(C#N)[nH]n1, -161, -164
CCC=C(O)N(C)CSC: CCCC(=O)N(C)CSC, -99, -102
CC(C)C1CC(=CO)CO1: CC(C)C1CC(C=O)CO1, -34, -33
N=c1ccnc([N+](=O)[O-])[nH]1: Nc1ccnc([N+](=O)[O-])n1, -61, -62
N=c1cc[nH]c([N+](=O)[O-])n1: Nc1ccnc([N+](=O)[O-])n1, -67, -67
CC(=O)CC(F)(F)F: C=C(O)CC(F)(F)F, 44, 46
CC(O)=CC(F)(F)F: C=C(O)CC(F)(F)F, 11, 11
C=CC(SC=CP(C)C)C(=N)O: C=CC(SC=CP(C)C)C(N)=O, -55, -51
C=CC(SC=CP(C)C)=C(N)O: C=CC(SC=CP(C)C)C(N)=O, -50, -47
CC=C1N=CC(Br)=CN1: CCc1ncc(Br)cn1, -102, -100
CCCC(O)=CC=O: CCCC(=O)C=CO, -2, -1
CCC=C(O)C=CO: CCCC(=O)C=CO, -69, -66
CCC=C(O)CC=O: CCCC(=O)C=CO, -57, -53
CCCC(=O)CC=O: CCCC(=O)C=CO, -19, -13
COC(CC#N)=NC=[N+]([O-])O: COC(CC#N)=NC[N+](=O)[O-], -28, -29
CCN1CCC(C(=O)O)C=C1O: CCN1CCC(C(=O)O)CC1=O, -93, -95
CCN1CCC(=C(O)O)C=C1O: CCN1CCC(C(=O)O)CC1=O, -184, -184
CCN1CCC(=C(O)O)CC1=O: CCN1CCC(C(=O)O)CC1=O, -103, -100